## Electron affinities of radicals (computed, gas phase, 298.15 K, from a machine-learned potential, ±2 kJ/mol)

radical: anion; electron affinity (kJ/mol)
- CC(C)CC(C)CC[O]: CC(C)CC(C)CC[O-]; 192
- [CH2]C(=O)C(O)C=O: [CH2-]C(=O)C(O)C=O; 257
- CC(=O)[C](O)C=O: CC(=O)[C-](O)C=O; 223
- CC(=O)C([O])C=O: CC(=O)C([O-])C=O; 279
- C[Si](C)(C)C=N[NH]: C[Si](C)(C)C=N[NH-]; 165
- CN(C)N1CCC([N+](=O)[O-])[CH]C1=O: CN(C)N1CCC([N+](=O)[O-])[CH-]C1=O; 233
- [CH2]C(=O)c1cccc(C(C)(C)C)c1F: [CH2-]C(=O)c1cccc(C(C)(C)C)c1F; 202
- [C]#CC=CCC(F)(F)F: [C-]#CC=CCC(F)(F)F; 331
- [CH2]C(=O)c1ccnc(Cl)n1: [CH2-]C(=O)c1ccnc(Cl)n1; 247
- [S]c1ccnc(S)c1: [S-]c1ccnc(S)c1; 291
- [S]c1cc(S)ccn1: [S-]c1cc(S)ccn1; 268
- CC(C)c1ncccc1C([NH])=O: CC(C)c1ncccc1C([NH-])=O; 312